Computed bond dissociation enthalpies (gas phase, 298.15 K, from a machine-learned potential, ±0.6 kcal/mol):

COC(=O)COC(=O)c1cccc(O)c1:

bond  radicals formed                                     bond dissociation enthalpy (kcal/mol)
C-O   [CH2]C(=O)OC + [O]C(=O)c1cccc(O)c1                  83.1
O-H   COC(=O)COC(=O)c1cccc([O])c1 + hydrogen atom, [H]    89.0
C-O   methyl radical, [CH3] + [O]C(=O)COC(=O)c1cccc(O)c1  89.6
C-C   CO[C]=O + [CH2]OC(=O)c1cccc(O)c1                    90.5
C-H   COC(=O)[CH]OC(=O)c1cccc(O)c1 + hydrogen atom, [H]   92.2
C-H   [CH2]OC(=O)COC(=O)c1cccc(O)c1 + hydrogen atom, [H]  99.9
C-O   methoxy radical, C[O] + O=[C]COC(=O)c1cccc(O)c1     100.4
C-O   COC(=O)C[O] + O=[C]c1cccc(O)c1                      102.0
C-C   COC(=O)CO[C]=O + Oc1c[c]ccc1                        109.2
C-O   COC(=O)COC(=O)c1c[c]ccc1 + hydroxyl radical, [OH]   111.9
C-H   COC(=O)COC(=O)c1c[c]cc(O)c1 + hydrogen atom, [H]    113.0
C-H   COC(=O)COC(=O)c1cc[c]c(O)c1 + hydrogen atom, [H]    113.9
C-H   COC(=O)COC(=O)c1[c]c(O)ccc1 + hydrogen atom, [H]    114.7
C-H   COC(=O)COC(=O)c1[c]ccc(O)c1 + hydrogen atom, [H]    114.8

C=CC(CC)OC(=O)CCC:

bond  radicals formed                               bond dissociation enthalpy (kcal/mol)
C-C   C=C[CH]OC(=O)CCC + ethyl radical, [CH2]C      74.1
C-O   C=C[CH]CC + CCCC([O])=O                       76.1
C-C   [CH2]C(=O)OC(C=C)CC + ethyl radical, [CH2]C   85.6
C-H   C=C[C](CC)OC(=O)CCC + hydrogen atom, [H]      86.0
C-C   [CH2]CC(=O)OC(C=C)CC + methyl radical, [CH3]  89.7
C-C   [CH2]C(C=C)OC(=O)CCC + methyl radical, [CH3]  91.2
C-C   C=CC(CC)O[C]=O + [CH2]CC                      92.8
C-H   C=CC(CC)OC(=O)[CH]CC + hydrogen atom, [H]     94.3
C-C   vinyl radical, [CH]=C + CC[CH]OC(=O)CCC       99.3
C-H   C=CC(CC)OC(=O)C[CH]C + hydrogen atom, [H]     99.6
C-H   C=CC([CH]C)OC(=O)CCC + hydrogen atom, [H]     99.9
C-O   C=CC([O])CC + CCC[C]=O                        100.6
C-H   [CH2]CCC(=O)OC(C=C)CC + hydrogen atom, [H]    101.6
C-H   [CH2]CC(C=C)OC(=O)CCC + hydrogen atom, [H]    101.8
C-H   C=[C]C(CC)OC(=O)CCC + hydrogen atom, [H]      109.4
C-H   [CH]=CC(CC)OC(=O)CCC + hydrogen atom, [H]     111.5

CC(C)(C)CCCCc1ccccc1:

bond  radicals formed                                  bond dissociation enthalpy (kcal/mol)
C-C   [CH2]CCC(C)(C)C + benzyl radical, [CH2]c1ccccc1  77.5
C-C   tert-butyl radical, C[C](C)C + [CH2]CCCc1ccccc1  85.8
C-C   methyl radical, [CH3] + C[C](C)CCCCc1ccccc1      86.6
C-H   CC(C)(C)CCC[CH]c1ccccc1 + hydrogen atom, [H]     88.0
C-C   [CH2]C(C)(C)C + [CH2]CCc1ccccc1                  89.0
C-C   [CH2]CC(C)(C)C + [CH2]Cc1ccccc1                  89.1
C-H   CC(C)(C)C[CH]CCc1ccccc1 + hydrogen atom, [H]     98.4
C-H   CC(C)(C)CC[CH]Cc1ccccc1 + hydrogen atom, [H]     98.9
C-H   CC(C)(C)[CH]CCCc1ccccc1 + hydrogen atom, [H]     99.4
C-H   [CH2]C(C)(C)CCCCc1ccccc1 + hydrogen atom, [H]    102.1
C-C   [CH2]CCCC(C)(C)C + phenyl radical, [c]1ccccc1    102.9
C-H   CC(C)(C)CCCCc1[c]cccc1 + hydrogen atom, [H]      112.4
C-H   CC(C)(C)CCCCc1c[c]ccc1 + hydrogen atom, [H]      112.4
C-H   CC(C)(C)CCCCc1cc[c]cc1 + hydrogen atom, [H]      112.9

1-phenylnaphthalene, c1ccc(-c2cccc3ccccc23)cc1:

bond  radicals formed                                   bond dissociation enthalpy (kcal/mol)
C-H   [c]1cccc2cccc(-c3ccccc3)c12 + hydrogen atom, [H]  112.0
C-H   [c]1cccc(-c2cccc3ccccc23)c1 + hydrogen atom, [H]  112.5
C-H   [c]1ccc2cccc(-c3ccccc3)c2c1 + hydrogen atom, [H]  112.6
C-H   [c]1cc(-c2ccccc2)c2ccccc2c1 + hydrogen atom, [H]  112.7
C-H   [c]1ccc2c(-c3ccccc3)cccc2c1 + hydrogen atom, [H]  112.8
C-H   [c]1ccc(-c2cccc3ccccc23)cc1 + hydrogen atom, [H]  112.9
C-H   [c]1ccc2ccccc2c1-c1ccccc1 + hydrogen atom, [H]    113.0
C-H   [c]1cccc2c(-c3ccccc3)cccc12 + hydrogen atom, [H]  113.0
C-H   [c]1ccccc1-c1cccc2ccccc12 + hydrogen atom, [H]    113.1
C-H   [c]1ccc(-c2ccccc2)c2ccccc12 + hydrogen atom, [H]  113.2
C-C   phenyl radical, [c]1ccccc1 + [c]1cccc2ccccc12     117.0

C1CC2CCNC2CN1:

bond  radicals formed                        bond dissociation enthalpy (kcal/mol)
C-H   [CH]1CC2CCNCC2N1 + hydrogen atom, [H]  90.4
C-H   C1CC2CCN[C]2CN1 + hydrogen atom, [H]   91.4
C-H   [CH]1NCCC2CCNC12 + hydrogen atom, [H]  91.8
N-H   C1CC2CCNCC2[N]1 + hydrogen atom, [H]   92.1
C-H   [CH]1CC2CCNC2CN1 + hydrogen atom, [H]  93.3
N-H   C1CC2CCNC2C[N]1 + hydrogen atom, [H]   95.6
C-H   C1C[C]2CCNC2CN1 + hydrogen atom, [H]   96.7
C-H   [CH]1CNCC2NCCC12 + hydrogen atom, [H]  98.8
C-H   [CH]1CNC2CNCCC12 + hydrogen atom, [H]  99.3

CC(=O)OCCC1CC1:

bond  radicals formed                          bond dissociation enthalpy (kcal/mol)
C-C   [CH2]OC(C)=O + [CH2]C1CC1                86.8
C-O   CC([O])=O + [CH2]CC1CC1                  89.3
C-C   methyl radical, [CH3] + O=[C]OCCC1CC1    93.9
C-H   CC(=O)OC[CH]C1CC1 + hydrogen atom, [H]   97.0
C-H   CC(=O)O[CH]CC1CC1 + hydrogen atom, [H]   98.2
C-H   [CH2]C(=O)OCCC1CC1 + hydrogen atom, [H]  98.5
C-C   [CH2]COC(C)=O + [CH]1CC1                 99.6
C-O   acetyl radical, C[C]=O + [O]CCC1CC1      100.0
C-H   CC(=O)OCC[C]1CC1 + hydrogen atom, [H]    106.4
C-H   CC(=O)OCCC1[CH]C1 + hydrogen atom, [H]   108.8

CN(C=O)CC(C)(C)C:

bond  radicals formed                              bond dissociation enthalpy (kcal/mol)
C-C   [CH2]N(C)C=O + tert-butyl radical, C[C](C)C  79.7
C-C   C[C](C)CN(C)C=O + methyl radical, [CH3]      86.6
C-N   methyl radical, [CH3] + CC(C)(C)C[N]C=O      91.1
C-N   C[N]CC(C)(C)C + formyl radical, [CH]=O       92.5
C-H   [CH2]N(C=O)CC(C)(C)C + hydrogen atom, [H]    92.8
C-N   C[N]C=O + [CH2]C(C)(C)C                      93.7
C-H   CN([C]=O)CC(C)(C)C + hydrogen atom, [H]      94.1
C-H   CN([CH]C(C)(C)C)C=O + hydrogen atom, [H]     96.7
C-H   [CH2]C(C)(C)CN(C)C=O + hydrogen atom, [H]    101.5

CC(=O)Oc1cccc2cc([N+](=O)[O-])[nH]c12:

bond  radicals formed                                                 bond dissociation enthalpy (kcal/mol)
C-O   acetyl radical, C[C]=O + [O]c1cccc2cc([N+](=O)[O-])[nH]c12      69.6
C-N   CC(=O)Oc1cccc2c[c][nH]c12 + O=[N+][O-]                          77.4
C-C   methyl radical, [CH3] + O=[C]Oc1cccc2cc([N+](=O)[O-])[nH]c12    93.8
N-H   CC(=O)Oc1cccc2c1[N]C([N+](=O)[O-])=C2 + hydrogen atom, [H]      94.9
C-H   [CH2]C(=O)Oc1cccc2cc([N+](=O)[O-])[nH]c12 + hydrogen atom, [H]  97.5
C-O   CC([O])=O + O=[N+]([O-])c1cc2ccc[c]c2[nH]1                      100.2
C-H   CC(=O)Oc1c[c]cc2cc([N+](=O)[O-])[nH]c12 + hydrogen atom, [H]    112.8
C-H   CC(=O)Oc1cc[c]c2cc([N+](=O)[O-])[nH]c12 + hydrogen atom, [H]    113.4
C-H   CC(=O)Oc1[c]ccc2cc([N+](=O)[O-])[nH]c12 + hydrogen atom, [H]    113.7
C-H   CC(=O)Oc1cccc2[c]c([N+](=O)[O-])[nH]c12 + hydrogen atom, [H]    121.1